**Calculated isomers of C15H18N4O4 (gas phase, 298.15 K, ±0.014 eV)**

| isomer | ΔH relative to the lowest isomer listed (eV) |
| --- | --- |
| CCO[C@@H]1CCc2c(CCO)ncnc2[C@@H]1C(=O)c1nnco1 | 0.039 |
| CCO[C@@H]1CCc2c(CCO)ncnc2[C@H]1C(=O)c1nnco1 | 0.000 |